## Computed enthalpies of isomers of C8H15N (gas phase, 298.15 K, machine-learned potential, ±0.19 kcal/mol)

| isomer | enthalpy above the lowest of these (kcal/mol) |
| --- | --- |
| C=C(C)[C@@H]1CC[C@H](N)C1 | 0.4 |
| C=C(C)[C@@H]1CC[C@@H](N)C1 | 0.0 |